## Bond dissociation enthalpies (calculated, isolated molecules, 298.15 K, ±0.6 kcal/mol)

### c1nc2cc(CC3CCSCS3)ncc2[nH]1

bond	radicals formed	bond dissociation enthalpy (kcal/mol)
C-C	[CH2]c1cc2nc[nH]c2cn1 + [CH]1CCSCS1	72.5
C-H	[CH]1SCCC(Cc2cc3nc[nH]c3cn2)S1 + hydrogen atom ([H])	87.2
C-H	[CH](c1cc2nc[nH]c2cn1)C1CCSCS1 + hydrogen atom ([H])	88.1
C-H	c1nc2cc(C[C]3CCSCS3)ncc2[nH]1 + hydrogen atom ([H])	91.7
C-H	[CH]1CC(Cc2cc3nc[nH]c3cn2)SCS1 + hydrogen atom ([H])	92.8
C-H	[CH]1CSCSC1Cc1cc2nc[nH]c2cn1 + hydrogen atom ([H])	96.9
N-H	C1=Nc2cc(CC3CCSCS3)ncc2[N]1 + hydrogen atom ([H])	98.5
C-C	[c]1cc2nc[nH]c2cn1 + [CH2]C1CCSCS1	99.6
C-H	[c]1nc(CC2CCSCS2)cc2nc[nH]c12 + hydrogen atom ([H])	104.6
C-H	[c]1c(CC2CCSCS2)ncc2[nH]cnc12 + hydrogen atom ([H])	113.4
C-H	[c]1nc2cc(CC3CCSCS3)ncc2[nH]1 + hydrogen atom ([H])	114.7

### c1nc2ccc(NCC3CCCC4CCCCC4OC3)cc2o1

bond	radicals formed	bond dissociation enthalpy (kcal/mol)
C-N	[NH]c1ccc2ncoc2c1 + [CH2]C1CCCC2CCCCC2OC1	73.3
C-C	[CH2]Nc1ccc2ncoc2c1 + [CH]1CCCC2CCCCC2OC1	77.5
N-H	c1nc2ccc([N]CC3CCCC4CCCCC4OC3)cc2o1 + hydrogen atom ([H])	86.9
C-H	[CH](Nc1ccc2ncoc2c1)C1CCCC2CCCCC2OC1 + hydrogen atom ([H])	88.7
C-H	c1nc2ccc(NCC3CCCC4CCCC[C]4OC3)cc2o1 + hydrogen atom ([H])	93.3
C-H	[CH]1OC2CCCCC2CCCC1CNc1ccc2ncoc2c1 + hydrogen atom ([H])	93.3
C-H	[CH]1CC(CNc2ccc3ncoc3c2)COC2CCCCC2C1 + hydrogen atom ([H])	94.7
C-H	[CH]1CCC2CCCCC2OCC1CNc1ccc2ncoc2c1 + hydrogen atom ([H])	96.0
C-H	c1nc2ccc(NCC3CCC[C]4CCCCC4OC3)cc2o1 + hydrogen atom ([H])	96.1
C-H	[CH]1CCC(CNc2ccc3ncoc3c2)COC2CCCCC12 + hydrogen atom ([H])	96.2
C-H	c1nc2ccc(NC[C]3CCCC4CCCCC4OC3)cc2o1 + hydrogen atom ([H])	97.0
C-H	[CH]1CCC2OCC(CNc3ccc4ncoc4c3)CCCC2C1 + hydrogen atom ([H])	98.5
C-H	[CH]1CCC2CCCC(CNc3ccc4ncoc4c3)COC2C1 + hydrogen atom ([H])	98.7
C-H	[CH]1CCCC2OCC(CNc3ccc4ncoc4c3)CCCC12 + hydrogen atom ([H])	99.1
C-H	[CH]1CCCC2CCCC(CNc3ccc4ncoc4c3)COC12 + hydrogen atom ([H])	99.7
C-N	[c]1ccc2ncoc2c1 + [NH]CC1CCCC2CCCCC2OC1	101.4
C-H	[c]1cc2ncoc2cc1NCC1CCCC2CCCCC2OC1 + hydrogen atom ([H])	113.7
C-H	[c]1cc(NCC2CCCC3CCCCC3OC2)cc2ocnc12 + hydrogen atom ([H])	114.5
C-H	[c]1c(NCC2CCCC3CCCCC3OC2)ccc2ncoc12 + hydrogen atom ([H])	114.9
C-H	[c]1nc2ccc(NCC3CCCC4CCCCC4OC3)cc2o1 + hydrogen atom ([H])	118.2

### c1nc2cnncc2[nH]1

bond	radicals formed	bond dissociation enthalpy (kcal/mol)
N-H	C1=Nc2cnncc2[N]1 + hydrogen atom ([H])	104.4
C-H	[c]1nncc2nc[nH]c12 + hydrogen atom ([H])	107.3
C-H	[c]1nncc2[nH]cnc12 + hydrogen atom ([H])	109.0
C-H	[c]1nc2cnncc2[nH]1 + hydrogen atom ([H])	116.5

### c1nc2cnncc2s1

bond	radicals formed	bond dissociation enthalpy (kcal/mol)
C-H	[c]1nncc2ncsc12 + hydrogen atom ([H])	108.3
C-H	[c]1nncc2scnc12 + hydrogen atom ([H])	109.0
C-H	[c]1nc2cnncc2s1 + hydrogen atom ([H])	111.4